## Deprotonation enthalpies (calculated, gas phase, 298.15 K, machine-learned potential, ±0.6 kcal/mol)

### CP(CCCO)c1nccc(NN)n1

| ion formed | atom | deprotonation enthalpy (kcal/mol) |
| --- | --- | --- |
| CP(CCCO)c1nccc([N-]N)n1 | N | 342.5 |
| CP(CCCO)c1nccc(N[NH-])n1 | N | 360.8 |
| CP(CCC[O-])c1nccc(NN)n1 | O | 361.3 |

### CP(CCCO)n1cccn1

| ion formed | atom | deprotonation enthalpy (kcal/mol) |
| --- | --- | --- |
| CP(CCC[O-])n1cccn1 | O | 364.7 |